One bond to hydrogen stretched or pressed, calculated positions (Å) and forces (kcal/mol/Å, ±0.2). Atoms in the order of the SMILES, hydrogens last

molecule                    bond    relaxed length (Å)  length (Å)  force on H, away from its neighbour (kcal/mol/Å)  energy above the relaxed shape (kcal/mol)
C/N=C(/C[SiH3])[Si](C)(C)C  C4–H13  1.095               1.008       82.8                                              3.3
C=C(CN)CO/C=C/[SiH3]        C7–H18  1.082               0.953       152.4                                             8.7
CCC(=O)C(=O)C(=O)OC         C1–H13  1.086               1.413       -104.9                                            23.1
NC(=O)[C@H](Br)CC(F)F       N1–H11  1.004               1.306       -133.9                                            27.3

C/N=C(/C[SiH3])[Si](C)(C)C

Positions:
C1 0.159 0.220 2.508
N2 0.605 0.995 1.369
C3 0.361 0.608 0.172
C4 0.899 1.524 -0.906
Si5 1.800 3.004 -0.175
Si6 -0.582 -0.965 -0.388
C7 0.363 -2.497 0.116
C8 -2.322 -0.985 0.297
C9 -0.695 -0.922 -2.252
H10 -0.540 0.824 3.087
H11 -0.321 -0.728 2.259
H12 1.018 0.019 3.148
H13 1.520 1.015 -1.516
H14 0.086 1.865 -1.554
H15 2.983 2.607 0.608
H16 0.908 3.864 0.621
H17 2.283 3.809 -1.325
H18 1.372 -2.480 -0.298
H19 -0.139 -3.388 -0.267
H20 0.450 -2.600 1.197
H21 -2.354 -1.125 1.377
H22 -2.840 -0.053 0.066
H23 -2.886 -1.799 -0.162
H24 -1.222 -1.809 -2.607
H25 -1.244 -0.048 -2.604
H26 0.289 -0.911 -2.721

Forces:
C1 0.0 -0.3 0.3
N2 -0.5 -0.3 0.1
C3 -0.6 1.3 0.9
C4 -48.2 39.7 46.7
Si5 -1.2 0.1 0.3
Si6 0.4 -0.1 0.7
C7 -0.4 -0.3 0.6
C8 -0.3 0.3 0.3
C9 -0.4 0.5 -0.5
H10 0.2 -0.1 0.0
H11 0.1 0.2 0.0
H12 -0.1 0.0 0.0
H13 51.2 -41.9 -49.8
H14 -1.3 1.2 1.1
H15 0.0 -0.1 0.1
H16 0.2 0.0 0.1
H17 0.1 0.2 0.0
H18 0.2 0.0 -0.2
H19 0.2 0.1 0.0
H20 -0.1 0.0 -0.5
H21 0.1 0.1 -0.3
H22 0.2 -0.1 0.0
H23 -0.1 -0.2 -0.1
H24 0.1 -0.1 0.1
H25 0.3 -0.4 0.2
H26 0.0 0.0 0.1

C=C(CN)CO/C=C/[SiH3]

Positions:
C1 -1.406 1.256 -1.125
C2 -1.465 0.015 -0.649
C3 -1.586 -1.183 -1.547
N4 -0.319 -1.922 -1.536
C5 -1.396 -0.307 0.819
O6 -0.955 0.773 1.625
C7 0.380 0.993 1.670
C8 1.354 0.330 1.032
Si9 3.109 0.833 1.265
H10 -1.474 1.442 -2.188
H11 -1.284 2.105 -0.468
H12 -2.359 -1.854 -1.167
H13 -1.898 -0.854 -2.543
H14 0.386 -1.391 -2.029
H15 -0.417 -2.804 -2.018
H16 -2.397 -0.544 1.183
H17 -0.763 -1.183 0.976
H18 0.560 1.725 2.253
H19 1.098 -0.485 0.366
H20 3.931 -0.264 1.817
H21 3.150 1.979 2.199
H22 3.727 1.238 -0.015

Forces:
C1 -0.3 -0.6 -0.4
C2 0.4 0.4 0.1
C3 0.6 0.0 -0.5
N4 -0.2 -0.1 0.2
C5 -0.8 0.2 0.7
O6 -1.9 -2.5 -1.8
C7 -26.3 -112.6 -89.8
C8 -0.8 -1.9 -1.7
Si9 -0.2 0.0 0.0
H10 0.0 0.0 0.1
H11 0.0 0.3 0.3
H12 -0.2 -0.2 0.1
H13 -0.1 -0.1 0.2
H14 0.1 0.1 -0.2
H15 -0.1 0.0 0.0
H16 0.2 -0.1 -0.2
H17 -0.1 0.2 -0.1
H18 29.0 117.0 93.2
H19 0.5 -0.4 -0.3
H20 0.0 0.0 0.1
H21 0.1 -0.1 -0.1
H22 0.1 0.1 0.0

CCC(=O)C(=O)C(=O)OC

Positions:
C1 2.159 -2.493 -0.641
C2 1.297 -1.409 -1.261
C3 0.482 -0.668 -0.245
O4 0.481 -0.883 0.944
C5 -0.389 0.482 -0.759
O6 -0.300 0.921 -1.878
C7 -1.409 1.009 0.243
O8 -2.439 0.428 0.454
O9 -1.024 2.156 0.787
C10 -1.958 2.705 1.733
H11 2.732 -3.005 -1.410
H12 2.851 -2.069 0.082
H13 1.363 -3.444 0.037
H14 1.889 -0.670 -1.805
H15 0.601 -1.811 -2.002
H16 -2.096 2.012 2.558
H17 -2.913 2.888 1.248
H18 -1.512 3.630 2.073

Forces:
C1 -49.4 -55.5 38.8
C2 -4.0 -6.4 3.6
C3 -0.8 0.6 0.2
O4 0.0 0.5 0.4
C5 0.3 0.0 -0.5
O6 0.1 -0.3 0.4
C7 -0.3 0.3 0.4
O8 0.2 0.0 0.0
O9 -0.1 -0.4 -0.3
C10 0.0 0.4 -0.7
H11 -3.8 -5.0 2.4
H12 -3.8 -4.3 4.3
H13 59.4 70.5 -50.1
H14 1.8 -0.3 0.2
H15 0.4 0.3 0.2
H16 -0.2 -0.3 0.3
H17 0.2 0.0 0.2
H18 0.0 -0.1 0.1

NC(=O)[C@H](Br)CC(F)F

Positions:
N1 -1.776 1.398 -1.144
C2 -1.169 0.595 -0.237
O3 -1.516 0.517 0.925
C4 0.063 -0.152 -0.736
Br5 -0.425 -1.246 -2.283
C6 0.686 -1.036 0.324
C7 1.328 -0.240 1.437
F8 2.007 -1.093 2.245
F9 2.244 0.624 0.910
H10 -1.619 1.252 -2.124
H11 -2.898 1.956 -0.777
H12 0.786 0.560 -1.127
H13 -0.067 -1.689 0.759
H14 1.468 -1.646 -0.126
H15 0.630 0.330 2.041

Forces:
N1 -100.7 54.7 36.9
C2 -11.1 4.8 2.5
O3 1.3 -1.5 2.4
C4 1.6 1.0 -2.4
Br5 0.1 -0.2 -0.1
C6 -0.5 0.1 0.4
C7 -0.6 0.1 0.0
F8 0.3 -0.2 0.3
F9 0.3 0.1 -0.1
H10 -4.8 1.2 -3.3
H11 114.2 -59.7 -36.5
H12 -0.2 -0.4 0.2
H13 0.1 0.0 0.0
H14 0.0 0.1 -0.2
H15 0.0 0.0 -0.1